**Computed bond dissociation enthalpies (isolated molecules, 298.15 K, some bonds left out, ±1.9 kJ/mol)**

CCNCC:

bond	radicals formed	bond dissociation enthalpy (kJ/mol)
C-H	[CH2]CNCC + [H]	425.1
N-H	CC[N]CC + [H]	393.0
C-H	C[CH]NCC + [H]	383.4
C-C	[CH3] + [CH2]NCC	343.9
C-N	[CH2]C + CC[NH]	343.5

C1COCCSC1:

bond	radicals formed	bond dissociation enthalpy (kJ/mol)
C-H	[CH]1CCSCCO1 + [H]	405.0
C-H	[CH]1COCCSC1 + [H]	404.4
C-H	[CH]1CSCCCO1 + [H]	391.6
C-H	[CH]1CCOCCS1 + [H]	386.8
C-H	[CH]1COCCCS1 + [H]	386.8

NN1CCC([N+](=O)[O-])C1:

bond	radicals formed	bond dissociation enthalpy (kJ/mol)
C-H	NN1C[CH]C([N+](=O)[O-])C1 + [H]	416.4
C-H	NN1CC[C]([N+](=O)[O-])C1 + [H]	391.0
C-H	NN1[CH]CC([N+](=O)[O-])C1 + [H]	388.9
C-H	NN1[CH]C([N+](=O)[O-])CC1 + [H]	373.6
N-H	[NH]N1CCC([N+](=O)[O-])C1 + [H]	342.8
N-N	[NH2] + O=[N+]([O-])C1CC[N]C1	254.8
C-N	NN1C[CH]CC1 + O=[N+][O-]	252.7

C=CC(O)C(=O)OCC#N:

bond	radicals formed	bond dissociation enthalpy (kJ/mol)
C-C	[CH2]OC(=O)C(O)C=C + [C]#N	476.0
C-H	[CH]=CC(O)C(=O)OCC#N + [H]	469.3
O-H	C=CC([O])C(=O)OCC#N + [H]	463.3
C-H	C=[C]C(O)C(=O)OCC#N + [H]	463.1
C-H	C=CC(O)C(=O)O[CH]C#N + [H]	381.1
C-C	[CH]=C + N#CCOC(=O)[CH]O	356.0
C-O	C=CC(O)C([O])=O + [CH2]C#N	328.8
C-O	C=C[CH]C(=O)OCC#N + [OH]	317.2
C-C	C=C[CH]O + N#CCO[C]=O	315.9
C-H	C=C[C](O)C(=O)OCC#N + [H]	302.4

CC(Cl)S(C)=O:

bond	radicals formed	bond dissociation enthalpy (kJ/mol)
C-H	[CH2]S(=O)C(C)Cl + [H]	425.9
C-H	[CH2]C(Cl)S(C)=O + [H]	425.6
C-H	C[C](Cl)S(C)=O + [H]	399.8
C-C	[CH3] + CS(=O)[CH]Cl	376.4
C-Cl	C[CH]S(C)=O + [Cl]	343.0
C-S	CC(Cl)[S]=O + [CH3]	231.4
C-S	C[CH]Cl + C[S]=O	211.5

Nc1ccc(CC(CC(=O)O)C(=O)O)cc1:

bond	radicals formed	bond dissociation enthalpy (kJ/mol)
C-H	Nc1[c]cc(CC(CC(=O)O)C(=O)O)cc1 + [H]	473.9
C-H	Nc1c[c]c(CC(CC(=O)O)C(=O)O)cc1 + [H]	470.9
O-H	Nc1ccc(CC(CC([O])=O)C(=O)O)cc1 + [H]	461.5
O-H	Nc1ccc(CC(CC(=O)O)C([O])=O)cc1 + [H]	461.3
C-O	Nc1ccc(CC(C[C]=O)C(=O)O)cc1 + [OH]	460.7
C-O	Nc1ccc(CC([C]=O)CC(=O)O)cc1 + [OH]	459.6
C-C	Nc1cc[c]cc1 + [CH2]C(CC(=O)O)C(=O)O	445.5
C-N	[NH2] + O=C(O)CC(Cc1cc[c]cc1)C(=O)O	436.7
C-H	Nc1ccc(CC([CH]C(=O)O)C(=O)O)cc1 + [H]	403.1
C-C	[CH2]C(Cc1ccc(N)cc1)C(=O)O + O=[C]O	395.6
C-C	Nc1ccc(C[CH]CC(=O)O)cc1 + O=[C]O	388.6
C-H	Nc1ccc(C[C](CC(=O)O)C(=O)O)cc1 + [H]	388.2
N-H	[NH]c1ccc(CC(CC(=O)O)C(=O)O)cc1 + [H]	379.9
C-H	Nc1ccc([CH]C(CC(=O)O)C(=O)O)cc1 + [H]	370.5
C-C	Nc1ccc(C[CH]C(=O)O)cc1 + [CH2]C(=O)O	335.6
C-C	[CH2]c1ccc(N)cc1 + O=C(O)[CH]CC(=O)O	300.8